Isomers (calculated, isolated molecules, 298.15 K):

C12H18 (±2 kJ/mol):

isomer	enthalpy above the lowest of these (kJ/mol)
CCc1cccc(C)c1C(C)C	0
C#C[C@H]1CCC[C@H]2CCCC[C@@H]21	116
C=CC1(C=C)CC[C@H]2CC[C@H]2C1	189

C8H9NS (±1.9 kJ/mol):

isomer	enthalpy above the lowest of these (kJ/mol)
Sc1ccc2c(c1)CCN2	0
c1ccc2c(c1)CSCN2	0
c1ccc2c(c1)CNCS2	10
C=Cc1nc(C2CC2)cs1	129
C#Cc1cc(N(C)C)cs1	222

C3H7BClFO2 (±1.5 kJ/mol):

isomer	enthalpy above the lowest of these (kJ/mol)
OB(O)[C@H](Cl)CCF	0
OB(O)C[C@H](Cl)CF	0

C8H12O (±0.8 kJ/mol):

isomer	enthalpy above the lowest of these (kJ/mol)
C=C(C)CC(=O)/C=C/C	0
C=C(C)CC(=O)/C=C\C	9

C4H6BrF3O (±1.7 kJ/mol):

isomer	enthalpy above the lowest of these (kJ/mol)
C[C@H](Br)COC(F)(F)F	0
OC[C@H](Br)CC(F)(F)F	4
OCC[C@H](Br)C(F)(F)F	16

C2H4N2O2Si (±1.4 kJ/mol):

isomer	enthalpy above the lowest of these (kJ/mol)
N#CN([SiH3])C(=O)O	0
N#CC[SiH2][N+](=O)[O-]	293

C10H9FN2 (±2 kJ/mol):

isomer	enthalpy above the lowest of these (kJ/mol)
NCc1ccc2ccc(F)nc2c1	0
NCc1ccc2ccc(F)cc2n1	16
Fc1c[nH]c(Cc2ccccc2)n1	30
Fc1nc(Cc2ccccc2)c[nH]1	33
Fc1ccc2nc(C3CC3)[nH]c2c1	74
Fc1nc2ccc(C3CC3)cc2[nH]1	82
Fc1cc(Cc2ccccc2)[nH]n1	83
Fc1cc(Cc2ccccc2)n[nH]1	98

C9H7NOS (±2 kJ/mol):

isomer	enthalpy above the lowest of these (kJ/mol)
O=Cc1c[nH]c2cc(S)ccc12	0
O=Cc1ccc(-c2cccs2)[nH]1	29
O=C(c1cc[nH]c1)c1cccs1	37
N#CCC(=O)c1cccc(S)c1	40
c1ccc(Oc2cscn2)cc1	60
O=c1ccn(-c2cccs2)cc1	77
Sc1cc(-c2ccccc2)on1	132
C#C/C=N\C(=O)Cc1cccs1	247